Bond dissociation enthalpy by substituent (calculated, gas phase, 298.15 K, from a machine-learned potential, ±0.03 eV)

substituent: molecule | product | bond dissociation enthalpy (eV)
methylthio: CC#CC(CSC)OC(C)=O | CC#C[C](CSC)OC(C)=O + [H] | 3.812
isopropyl: CC#CC(CC(C)C)OC(C)=O | CC#C[C](CC(C)C)OC(C)=O + [H] | 3.828
4-aminophenyl: CC#CC(Cc1ccc(N)cc1)OC(C)=O | CC#C[C](Cc1ccc(N)cc1)OC(C)=O + [H] | 3.847
4-fluorophenyl: CC#CC(Cc1ccc(F)cc1)OC(C)=O | CC#C[C](Cc1ccc(F)cc1)OC(C)=O + [H] | 3.852
difluoromethyl: CC#CC(CC(F)F)OC(C)=O | CC#C[C](CC(F)F)OC(C)=O + [H] | 3.864
H: CC#CC(C)OC(C)=O | CC#C[C](C)OC(C)=O + [H] | 3.864
2-furyl: CC#CC(Cc1ccco1)OC(C)=O | CC#C[C](Cc1ccco1)OC(C)=O + [H] | 3.898

dimethylamino: CN(C)c1cnc(Cc2ccccc2)nc1 | CN(C)c1[c]nc(Cc2ccccc2)nc1 + [H] | 4.498
carbamoyl: NC(=O)c1cnc(Cc2ccccc2)nc1 | NC(=O)c1[c]nc(Cc2ccccc2)nc1 + [H] | 4.502
tert-butyl: CC(C)(C)c1cnc(Cc2ccccc2)nc1 | CC(C)(C)c1[c]nc(Cc2ccccc2)nc1 + [H] | 4.536
methoxy: COc1cnc(Cc2ccccc2)nc1 | COc1[c]nc(Cc2ccccc2)nc1 + [H] | 4.544
isopropyl: CC(C)c1cnc(Cc2ccccc2)nc1 | CC(C)c1[c]nc(Cc2ccccc2)nc1 + [H] | 4.558
hydroxy: Oc1cnc(Cc2ccccc2)nc1 | Oc1[c]nc(Cc2ccccc2)nc1 + [H] | 4.558
vinyl: C=Cc1cnc(Cc2ccccc2)nc1 | C=Cc1[c]nc(Cc2ccccc2)nc1 + [H] | 4.563
acetyl: CC(=O)c1cnc(Cc2ccccc2)nc1 | CC(=O)c1[c]nc(Cc2ccccc2)nc1 + [H] | 4.565
methylthio: CSc1cnc(Cc2ccccc2)nc1 | CSc1[c]nc(Cc2ccccc2)nc1 + [H] | 4.570
amino: Nc1cnc(Cc2ccccc2)nc1 | Nc1[c]nc(Cc2ccccc2)nc1 + [H] | 4.575
ethyl: CCc1cnc(Cc2ccccc2)nc1 | CCc1[c]nc(Cc2ccccc2)nc1 + [H] | 4.584
aminomethyl: NCc1cnc(Cc2ccccc2)nc1 | NCc1[c]nc(Cc2ccccc2)nc1 + [H] | 4.588
mercapto: Sc1cnc(Cc2ccccc2)nc1 | Sc1[c]nc(Cc2ccccc2)nc1 + [H] | 4.599
formyl: O=Cc1cnc(Cc2ccccc2)nc1 | O=Cc1[c]nc(Cc2ccccc2)nc1 + [H] | 4.611
H: c1ccc(Cc2ncccn2)cc1 | [c]1ccnc(Cc2ccccc2)n1 + [H] | 4.611
trifluoromethyl: FC(F)(F)c1cnc(Cc2ccccc2)nc1 | FC(F)(F)c1[c]nc(Cc2ccccc2)nc1 + [H] | 4.645
fluoro: Fc1cnc(Cc2ccccc2)nc1 | Fc1[c]nc(Cc2ccccc2)nc1 + [H] | 4.648
methoxycarbonyl: COC(=O)c1cnc(Cc2ccccc2)nc1 | COC(=O)c1[c]nc(Cc2ccccc2)nc1 + [H] | 4.656
methylsulfonyl: CS(=O)(=O)c1cnc(Cc2ccccc2)nc1 | CS(=O)(=O)c1[c]nc(Cc2ccccc2)nc1 + [H] | 4.663
nitro: O=[N+]([O-])c1cnc(Cc2ccccc2)nc1 | O=[N+]([O-])c1[c]nc(Cc2ccccc2)nc1 + [H] | 4.709

bromo: Nc1cccc(CCBr)c1 | Nc1cccc([CH]CBr)c1 + [H] | 3.760
H: CCc1cccc(N)c1 | C[CH]c1cccc(N)c1 + [H] | 3.799
mercapto: Nc1cccc(CCS)c1 | Nc1cccc([CH]CS)c1 + [H] | 3.814
acetyl: CC(=O)CCc1cccc(N)c1 | CC(=O)C[CH]c1cccc(N)c1 + [H] | 3.815
vinyl: C=CCCc1cccc(N)c1 | C=CC[CH]c1cccc(N)c1 + [H] | 3.818
carbamoyl: NC(=O)CCc1cccc(N)c1 | NC(=O)C[CH]c1cccc(N)c1 + [H] | 3.819
ethyl: CCCCc1cccc(N)c1 | CCC[CH]c1cccc(N)c1 + [H] | 3.825
dimethylamino: CN(C)CCc1cccc(N)c1 | CN(C)C[CH]c1cccc(N)c1 + [H] | 3.828
methyl: CCCc1cccc(N)c1 | CC[CH]c1cccc(N)c1 + [H] | 3.831
aminomethyl: NCCCc1cccc(N)c1 | NCC[CH]c1cccc(N)c1 + [H] | 3.842
benzyl: Nc1cccc(CCCc2ccccc2)c1 | Nc1cccc([CH]CCc2ccccc2)c1 + [H] | 3.849
ethynyl: C#CCCc1cccc(N)c1 | C#CC[CH]c1cccc(N)c1 + [H] | 3.860
acetoxy: CC(=O)OCCc1cccc(N)c1 | CC(=O)OC[CH]c1cccc(N)c1 + [H] | 3.868
trifluoromethyl: Nc1cccc(CCC(F)(F)F)c1 | Nc1cccc([CH]CC(F)(F)F)c1 + [H] | 3.869
nitro: Nc1cccc(CC[N+](=O)[O-])c1 | Nc1cccc([CH]C[N+](=O)[O-])c1 + [H] | 3.870
amino: NCCc1cccc(N)c1 | NC[CH]c1cccc(N)c1 + [H] | 3.880
phenyl: Nc1cccc(CCc2ccccc2)c1 | Nc1cccc([CH]Cc2ccccc2)c1 + [H] | 3.880
methoxy: COCCc1cccc(N)c1 | COC[CH]c1cccc(N)c1 + [H] | 3.894
acetamido: CC(=O)NCCc1cccc(N)c1 | CC(=O)NC[CH]c1cccc(N)c1 + [H] | 3.920
hydroxy: Nc1cccc(CCO)c1 | Nc1cccc([CH]CO)c1 + [H] | 3.926